## Isomers of C6H6F2N2O, calculated (gas phase, 298.15 K, machine-learned potential, ±0.5 kcal/mol)

isomer,relative enthalpy (kcal/mol)
NC(=O)c1ccc(C(F)F)[nH]1,0.0
N#CC[C@H]1C(=O)N[C@@H]1C(F)F,25.0
N#CC/C=N/C(=O)CC(F)F,30.1